**Acidities (calculated, gas phase, 298.15 K, machine-learned potential, ±0.02 eV)**

N#CC1CC(=O)N(C2CC2)C1

ion formed                 atom  deprotonation enthalpy (eV)
N#CC1[CH-]C(=O)N(C2CC2)C1  C     15.610
N#C[C-]1CC(=O)N(C2CC2)C1   C     15.787

C#CCCc1ccc(C#N)cc1

ion formed             atom  deprotonation enthalpy (eV)
[C-]#CCCc1ccc(C#N)cc1  C     16.063